Calculated conformers (gas phase, atoms numbered as in the SMILES, hydrogens last, ±0.1 kcal/mol)

C#CCNC(=O)NC=C:

conformer: shape | ΔE (kcal/mol)
- 1: C2-C3-N4-C5 92°; C3-N4-C5-O6 14°; N4-C5-N7-C8 -176°; C5-N7-C8-C9 174° | 0.00
- 2: C2-C3-N4-C5 179°; C3-N4-C5-O6 -10°; N4-C5-N7-C8 178°; C5-N7-C8-C9 -174° | 0.01
- 3: C2-C3-N4-C5 -78°; C3-N4-C5-O6 -156°; N4-C5-N7-C8 178°; C5-N7-C8-C9 -173° | 0.81
- 4: C2-C3-N4-C5 -179°; C3-N4-C5-O6 8°; N4-C5-N7-C8 -11°; C5-N7-C8-C9 173° | 1.00
- 5: C2-C3-N4-C5 93°; C3-N4-C5-O6 11°; N4-C5-N7-C8 -11°; C5-N7-C8-C9 173° | 1.22

COC[C@@H]1N[C@H]1P(C)C:

- 1: C1-O2-C3-C4 179°; O2-C3-C4-N5 155°; N5-C6-P7-C8 164° | 0.00
- 2: C1-O2-C3-C4 72°; O2-C3-C4-N5 -92°; N5-C6-P7-C8 164° | 0.42
- 3: C1-O2-C3-C4 -73°; O2-C3-C4-N5 164°; N5-C6-P7-C8 -92° | 0.60
- 4: C1-O2-C3-C4 178°; O2-C3-C4-N5 -90°; N5-C6-P7-C8 164° | 0.69
- 5: C1-O2-C3-C4 180°; O2-C3-C4-N5 37°; N5-C6-P7-C8 -85° | 1.08

C[C@@H](CB(O)O)OC(=O)CC(=O)O:

- 1: C1-C2-C3-B4 59°; C2-C3-B4-O5 53°; C3-B4-O5-H20 0°; C3-B4-O6-H21 -178°; C1-C2-O7-C8 82°; hydrogen bond O5-H···O12 2.20 Å | 0.00
- 2: C1-C2-C3-B4 -169°; C2-C3-B4-O5 7°; C3-B4-O5-H20 -10°; C3-B4-O6-H21 -178°; C1-C2-O7-C8 137°; hydrogen bond O5-H···O9 1.87 Å | 0.04
- 3: C1-C2-C3-B4 62°; C2-C3-B4-O5 44°; C3-B4-O5-H20 -1°; C3-B4-O6-H21 -177°; C1-C2-O7-C8 81° | 0.11
- 4: C1-C2-C3-B4 -117°; C2-C3-B4-O5 128°; C3-B4-O5-H20 178°; C3-B4-O6-H21 -3°; C1-C2-O7-C8 162°; hydrogen bond O6-H···O9 1.91 Å | 0.61
- 5: C1-C2-C3-B4 177°; C2-C3-B4-O5 29°; C3-B4-O5-H20 179°; C3-B4-O6-H21 -179°; C1-C2-O7-C8 82° | 4.67

CC(=O)Nc1cnc(N(C)C)cn1:

- 1: C1-C2-N4-C5 178°; C2-N4-C5-C6 1°; N7-C8-N9-C10 -18° | 0.00
- 2: C1-C2-N4-C5 -177°; C2-N4-C5-C6 -3°; N7-C8-N9-C10 -21° | 0.04
- 3: C1-C2-N4-C5 0°; C2-N4-C5-C6 -171°; N7-C8-N9-C10 -166° | 3.87
- 4: C1-C2-N4-C5 7°; C2-N4-C5-C6 -46°; N7-C8-N9-C10 19° | 4.10